Bond strengths, computed (gas phase, 298.15 K, some bonds left out, ±3 kJ/mol)

**CP(CB(O)O)c1nnc[nH]1**

bond: radicals formed | bond dissociation enthalpy (kJ/mol)
C-P: methyl radical, [CH3] + OB(O)C[P]c1nnc[nH]1 | 291.9
C-P: C[P]c1nnc[nH]1 + [CH2]B(O)O | 305.3
C-H: CP([CH]B(O)O)c1nnc[nH]1 + hydrogen atom, [H] | 395.3
N-H: CP(CB(O)O)C1=NN=C[N]1 + hydrogen atom, [H] | 397.4
C-H: [CH2]P(CB(O)O)c1nnc[nH]1 + hydrogen atom, [H] | 412.4
C-P: C[P]CB(O)O + [c]1nnc[nH]1 | 418.0
C-B: [CH2]P(C)c1nnc[nH]1 + O[B]O | 451.9
O-H: CP(CB([O])O)c1nnc[nH]1 + hydrogen atom, [H] | 482.6
C-H: CP(CB(O)O)c1nn[c][nH]1 + hydrogen atom, [H] | 498.4
B-O: CP(C[B]O)c1nnc[nH]1 + hydroxyl radical, [OH] | 627.6

**CP(CBr)c1ncsn1**

C-Br: [CH2]P(C)c1ncsn1 + bromine atom, [Br] | 280.7
C-P: C[P]c1ncsn1 + [CH2]Br | 298.4
C-P: methyl radical, [CH3] + BrC[P]c1ncsn1 | 310.3
C-P: C[P]CBr + [c]1ncsn1 | 372.7
C-H: CP([CH]Br)c1ncsn1 + hydrogen atom, [H] | 405.0
C-H: [CH2]P(CBr)c1ncsn1 + hydrogen atom, [H] | 417.9
C-H: CP(CBr)c1n[c]sn1 + hydrogen atom, [H] | 471.4

**CP(CC#N)C(Br)(C=O)C(F)(C#N)c1nnno1**

C-Br: CP(CC#N)[C](C=O)C(F)(C#N)c1nnno1 + bromine atom, [Br] | 225.7
C-C: CP(CC#N)[C](Br)C=O + N#C[C](F)c1nnno1 | 229.3
C-P: C[P]CC#N + N#CC(F)([C](Br)C=O)c1nnno1 | 260.8
C-P: C[P]C(Br)(C=O)C(F)(C#N)c1nnno1 + [CH2]C#N | 272.7
C-C: CP(CC#N)[C](Br)C(F)(C#N)c1nnno1 + formyl radical, [CH]=O | 309.6
C-P: methyl radical, [CH3] + N#CC[P]C(Br)(C=O)C(F)(C#N)c1nnno1 | 324.0
C-F: CP(CC#N)C(Br)(C=O)[C](C#N)c1nnno1 + fluorine atom, [F] | 364.8
C-H: CP([CH]C#N)C(Br)(C=O)C(F)(C#N)c1nnno1 + hydrogen atom, [H] | 379.7
C-H: CP(CC#N)C(Br)([C]=O)C(F)(C#N)c1nnno1 + hydrogen atom, [H] | 380.6
C-C: CP(CC#N)C(Br)(C=O)[C](F)c1nnno1 + [C]#N | 403.0
C-H: [CH2]P(CC#N)C(Br)(C=O)C(F)(C#N)c1nnno1 + hydrogen atom, [H] | 412.7
C-C: [CH2]P(C)C(Br)(C=O)C(F)(C#N)c1nnno1 + [C]#N | 480.4

**CP(CC(=O)Nc1ccccc1[N+](=O)[O-])c1cnsc1**

C-P: C[P]c1cnsc1 + [CH2]C(=O)Nc1ccccc1[N+](=O)[O-] | 292.3
C-P: methyl radical, [CH3] + O=C(C[P]c1cnsc1)Nc1ccccc1[N+](=O)[O-] | 318.6
C-C: [CH2]P(C)c1cnsc1 + O=[C]Nc1ccccc1[N+](=O)[O-] | 369.4
C-N: CP(C[C]=O)c1cnsc1 + [NH]c1ccccc1[N+](=O)[O-] | 380.3
C-P: C[P]CC(=O)Nc1ccccc1[N+](=O)[O-] + [c]1cnsc1 | 392.7
C-H: CP([CH]C(=O)Nc1ccccc1[N+](=O)[O-])c1cnsc1 + hydrogen atom, [H] | 398.5
C-H: [CH2]P(CC(=O)Nc1ccccc1[N+](=O)[O-])c1cnsc1 + hydrogen atom, [H] | 410.0
N-H: CP(CC(=O)[N]c1ccccc1[N+](=O)[O-])c1cnsc1 + hydrogen atom, [H] | 441.9
C-H: CP(CC(=O)Nc1ccccc1[N+](=O)[O-])c1[c]nsc1 + hydrogen atom, [H] | 463.6
C-H: CP(CC(=O)Nc1[c]cccc1[N+](=O)[O-])c1cnsc1 + hydrogen atom, [H] | 472.6
C-H: CP(CC(=O)Nc1c[c]ccc1[N+](=O)[O-])c1cnsc1 + hydrogen atom, [H] | 473.2
C-H: CP(CC(=O)Nc1cc[c]cc1[N+](=O)[O-])c1cnsc1 + hydrogen atom, [H] | 477.8
C-H: CP(CC(=O)Nc1ccc[c]c1[N+](=O)[O-])c1cnsc1 + hydrogen atom, [H] | 480.5
C-N: CP(CC([NH])=O)c1cnsc1 + O=[N+]([O-])c1[c]cccc1 | 482.9
C-H: CP(CC(=O)Nc1ccccc1[N+](=O)[O-])c1[c]snc1 + hydrogen atom, [H] | 490.9

**CP(CC(=O)c1cncnn1)OB(O)c1c[nH]nc1NO**

N-O: CP(CC(=O)c1cncnn1)OB(O)c1c[nH]nc1[NH] + hydroxyl radical, [OH] | 219.6
C-P: C[P]OB(O)c1c[nH]nc1NO + [CH2]C(=O)c1cncnn1 | 292.9
C-P: methyl radical, [CH3] + O=C(C[P]OB(O)c1c[nH]nc1NO)c1cncnn1 | 304.1
O-H: CP(CC(=O)c1cncnn1)OB(O)c1c[nH]nc1N[O] + hydrogen atom, [H] | 312.9
N-H: CP(CC(=O)c1cncnn1)OB(O)c1c[nH]nc1[N]O + hydrogen atom, [H] | 332.0
N-H: CP(CC(=O)c1cncnn1)OB(O)C1=C[N]N=C1NO + hydrogen atom, [H] | 361.4
C-C: [CH2]P(C)OB(O)c1c[nH]nc1NO + O=[C]c1cncnn1 | 373.9
C-H: CP([CH]C(=O)c1cncnn1)OB(O)c1c[nH]nc1NO + hydrogen atom, [H] | 378.9
C-N: CP(CC(=O)c1cncnn1)OB(O)c1[c]n[nH]c1 + [NH]O | 385.3
C-C: CP(C[C]=O)OB(O)c1c[nH]nc1NO + [c]1cncnn1 | 406.2
C-H: [CH2]P(CC(=O)c1cncnn1)OB(O)c1c[nH]nc1NO + hydrogen atom, [H] | 411.7
O-P: C[P]CC(=O)c1cncnn1 + [O]B(O)c1c[nH]nc1NO | 415.3
C-H: CP(CC(=O)c1[c]ncnn1)OB(O)c1c[nH]nc1NO + hydrogen atom, [H] | 450.6
B-O: CP([O])CC(=O)c1cncnn1 + O[B]c1c[nH]nc1NO | 459.3
C-H: CP(CC(=O)c1cn[c]nn1)OB(O)c1c[nH]nc1NO + hydrogen atom, [H] | 461.6
O-H: CP(CC(=O)c1cncnn1)OB([O])c1c[nH]nc1NO + hydrogen atom, [H] | 474.9
C-H: CP(CC(=O)c1cncnn1)OB(O)c1[c][nH]nc1NO + hydrogen atom, [H] | 492.7
C-B: CP(CC(=O)c1cncnn1)O[B]O + ONc1[c]c[nH]n1 | 558.1
B-O: CP(CC(=O)c1cncnn1)O[B]c1c[nH]nc1NO + hydroxyl radical, [OH] | 614.2